## Calculated reaction enthalpies from bond strengths (isolated molecules, 298.15 K, bond dissociation enthalpies in kJ/mol, from a machine-learned potential, ±3 kJ/mol)

C#CC(NC(=O)c1ccccc1)C(F)(F)F + chlorine (ClCl) -> hydrogen chloride (Cl) + C#CC(NC(=O)c1cccc(Cl)c1)C(F)(F)F
Broken: H-C in C#CC(NC(=O)c1ccccc1)C(F)(F)F 472.9, Cl-Cl in chlorine (ClCl) 242.0
Formed: H-Cl in hydrogen chloride (Cl) 431.1, C-Cl in C#CC(NC(=O)c1cccc(Cl)c1)C(F)(F)F 403.9
ΔH = 714.9 - 835.0 = -120.1 kJ/mol

C#CC(NC(=O)c1ccccc1)C(N)=O + hydrogen ([H][H]) -> C#CCC(N)=O + carbamoylbenzene (NC(=O)c1ccccc1)
Broken: C-N in C#CC(NC(=O)c1ccccc1)C(N)=O 329.1, H-H in hydrogen ([H][H]) 435.4
Formed: C-H in C#CCC(N)=O 362.9, N-H in carbamoylbenzene (NC(=O)c1ccccc1) 461.9
ΔH = 764.5 - 824.8 = -60.3 kJ/mol

C#CC(NC(=O)c1ccccc1)N(C)C + hydrogen chloride (Cl) -> chloroacetylene (C#CCl) + CN(C)CNC(=O)c1ccccc1
Broken: C-C in C#CC(NC(=O)c1ccccc1)N(C)C 482.0, Cl-H in hydrogen chloride (Cl) 431.1
Formed: C-Cl in chloroacetylene (C#CCl) 458.6, C-H in CN(C)CNC(=O)c1ccccc1 387.4
ΔH = 913.1 - 846.0 = 67.1 kJ/mol